# Enthalpies of homolysis (calculated, gas phase, 298.15 K, some bonds left out, ±0.4 kcal/mol)

## O=[N+]([O-])CCC[N+](=O)[O-]

{"bond": "C-C", "radicals_formed": "[CH2][N+](=O)[O-] + [CH2]C[N+](=O)[O-]", "enthalpy_of_homolysis_kcal_per_mol": 89.3}
{"bond": "C-H", "radicals_formed": "O=[N+]([O-])[CH]CC[N+](=O)[O-] + [H]", "enthalpy_of_homolysis_kcal_per_mol": 95.4}
{"bond": "C-H", "radicals_formed": "O=[N+]([O-])C[CH]C[N+](=O)[O-] + [H]", "enthalpy_of_homolysis_kcal_per_mol": 99.2}
{"bond": "C-N", "radicals_formed": "O=[N+][O-] + [CH2]CC[N+](=O)[O-]", "enthalpy_of_homolysis_kcal_per_mol": 59.5}

## CCNC(=O)OCS

{"bond": "C-C", "radicals_formed": "[CH3] + [CH2]NC(=O)OCS", "enthalpy_of_homolysis_kcal_per_mol": 84.4}
{"bond": "C-N", "radicals_formed": "[CH2]C + [NH]C(=O)OCS", "enthalpy_of_homolysis_kcal_per_mol": 97.0}
{"bond": "C-N", "radicals_formed": "CC[NH] + O=[C]OCS", "enthalpy_of_homolysis_kcal_per_mol": 103.1}
{"bond": "C-O", "radicals_formed": "CCN[C]=O + [O]CS", "enthalpy_of_homolysis_kcal_per_mol": 99.3}
{"bond": "C-O", "radicals_formed": "CCNC([O])=O + [CH2]S", "enthalpy_of_homolysis_kcal_per_mol": 83.6}
{"bond": "C-S", "radicals_formed": "[CH2]OC(=O)NCC + [SH]", "enthalpy_of_homolysis_kcal_per_mol": 74.8}
{"bond": "C-H", "radicals_formed": "[CH2]CNC(=O)OCS + [H]", "enthalpy_of_homolysis_kcal_per_mol": 102.4}
{"bond": "C-H", "radicals_formed": "C[CH]NC(=O)OCS + [H]", "enthalpy_of_homolysis_kcal_per_mol": 94.8}
{"bond": "N-H", "radicals_formed": "CC[N]C(=O)OCS + [H]", "enthalpy_of_homolysis_kcal_per_mol": 109.0}
{"bond": "C-H", "radicals_formed": "CCNC(=O)O[CH]S + [H]", "enthalpy_of_homolysis_kcal_per_mol": 97.2}
{"bond": "S-H", "radicals_formed": "CCNC(=O)OC[S] + [H]", "enthalpy_of_homolysis_kcal_per_mol": 87.9}

## C#CCC(O)CC=C

{"bond": "C-C", "radicals_formed": "[C]#C + [CH2]C(O)CC=C", "enthalpy_of_homolysis_kcal_per_mol": 126.6}
{"bond": "C-C", "radicals_formed": "C#C[CH2] + C=CC[CH]O", "enthalpy_of_homolysis_kcal_per_mol": 76.3}
{"bond": "C-O", "radicals_formed": "C#CC[CH]CC=C + [OH]", "enthalpy_of_homolysis_kcal_per_mol": 98.4}
{"bond": "C-C", "radicals_formed": "C#CC[CH]O + [CH2]C=C", "enthalpy_of_homolysis_kcal_per_mol": 73.6}
{"bond": "C-C", "radicals_formed": "C#CCC([CH2])O + [CH]=C", "enthalpy_of_homolysis_kcal_per_mol": 102.0}
{"bond": "C-H", "radicals_formed": "[C]#CCC(O)CC=C + [H]", "enthalpy_of_homolysis_kcal_per_mol": 133.3}
{"bond": "C-H", "radicals_formed": "C#C[CH]C(O)CC=C + [H]", "enthalpy_of_homolysis_kcal_per_mol": 90.5}
{"bond": "C-H", "radicals_formed": "C#CC[C](O)CC=C + [H]", "enthalpy_of_homolysis_kcal_per_mol": 95.0}
{"bond": "O-H", "radicals_formed": "C#CCC([O])CC=C + [H]", "enthalpy_of_homolysis_kcal_per_mol": 107.8}
{"bond": "C-H", "radicals_formed": "C#CCC(O)[CH]C=C + [H]", "enthalpy_of_homolysis_kcal_per_mol": 88.6}
{"bond": "C-H", "radicals_formed": "C#CCC(O)C[C]=C + [H]", "enthalpy_of_homolysis_kcal_per_mol": 108.0}
{"bond": "C-H", "radicals_formed": "[CH]=CCC(O)CC#C + [H]", "enthalpy_of_homolysis_kcal_per_mol": 111.3}

## OCc1cnno1

{"bond": "C-O", "radicals_formed": "[OH] + [CH2]c1cnno1", "enthalpy_of_homolysis_kcal_per_mol": 80.2}
{"bond": "O-H", "radicals_formed": "[O]Cc1cnno1 + [H]", "enthalpy_of_homolysis_kcal_per_mol": 105.9}
{"bond": "C-H", "radicals_formed": "O[CH]c1cnno1 + [H]", "enthalpy_of_homolysis_kcal_per_mol": 81.3}
{"bond": "C-H", "radicals_formed": "OCc1[c]nno1 + [H]", "enthalpy_of_homolysis_kcal_per_mol": 122.5}

## ON1CCC(F)C1

{"bond": "N-O", "radicals_formed": "[OH] + FC1CC[N]C1", "enthalpy_of_homolysis_kcal_per_mol": 59.5}
{"bond": "C-F", "radicals_formed": "ON1C[CH]CC1 + [F]", "enthalpy_of_homolysis_kcal_per_mol": 112.9}
{"bond": "O-H", "radicals_formed": "[O]N1CCC(F)C1 + [H]", "enthalpy_of_homolysis_kcal_per_mol": 73.5}
{"bond": "C-H", "radicals_formed": "ON1[CH]CC(F)C1 + [H]", "enthalpy_of_homolysis_kcal_per_mol": 94.2}
{"bond": "C-H", "radicals_formed": "ON1C[CH]C(F)C1 + [H]", "enthalpy_of_homolysis_kcal_per_mol": 99.6}
{"bond": "C-H", "radicals_formed": "ON1CC[C](F)C1 + [H]", "enthalpy_of_homolysis_kcal_per_mol": 99.6}
{"bond": "C-H", "radicals_formed": "ON1[CH]C(F)CC1 + [H]", "enthalpy_of_homolysis_kcal_per_mol": 92.2}

## c1c[nH]cn1

{"bond": "C-H", "radicals_formed": "[c]1c[nH]cn1 + [H]", "enthalpy_of_homolysis_kcal_per_mol": 117.5}
{"bond": "C-H", "radicals_formed": "[c]1cnc[nH]1 + [H]", "enthalpy_of_homolysis_kcal_per_mol": 120.4}
{"bond": "N-H", "radicals_formed": "C1=CN=C[N]1 + [H]", "enthalpy_of_homolysis_kcal_per_mol": 96.2}
{"bond": "C-H", "radicals_formed": "[c]1ncc[nH]1 + [H]", "enthalpy_of_homolysis_kcal_per_mol": 116.8}